## Geometry (computed, isolated molecules, Å, at the energy minimum)

### NC(=O)[C@H]1CCC[C@H]2C[C@@H]3CCCC[C@H]3C[C@@H]2C1, C16H27NO

45
C16H27NO
C 2.07 -0.21 3.73
H -1.10 1.37 1.39
C 1.34 1.50 -0.26
H -0.02 -0.73 3.62
H 1.21 2.16 1.78
H -4.20 -2.75 -1.45
H 0.21 -0.28 -4.38
H 2.38 -1.20 3.39
H 1.67 0.68 -2.80
H 3.29 0.03 1.19
C -1.32 -1.25 -0.77
H -2.02 -0.86 -4.15
C -0.79 0.14 -0.39
C 1.52 1.25 1.25
C -3.56 -0.81 -1.75
H 0.35 -1.47 -3.11
H -1.95 -1.64 0.04
C 3.05 0.83 3.18
C -2.15 -1.29 -2.07
H 0.99 -0.82 1.36
H -5.37 -1.52 -1.15
H 0.15 1.55 -2.69
H 4.07 0.58 3.48
H 2.82 1.80 3.63
C -0.78 0.35 1.15
C 2.96 0.96 1.67
H -1.93 0.55 -3.13
N -4.47 -1.79 -1.48
H 0.75 2.41 -0.43
C -0.05 -0.48 -3.34
C -1.58 -0.48 -3.23
O -3.86 0.37 -1.70
C 0.62 0.35 -0.97
H -1.52 -0.31 1.62
C 0.60 0.13 1.74
H 2.31 1.67 -0.73
H -0.49 -1.94 -0.86
C 0.63 0.59 -2.48
H 2.12 -0.22 4.82
H -1.46 0.89 -0.82
C 0.64 0.06 3.26
H 0.28 1.00 3.68
H -2.21 -2.34 -2.37
H 1.19 -0.57 -0.79
H 3.62 1.75 1.31

Rotational constants (GHz): 0.813, 0.231, 0.197

### NC(=O)[C@H]1CCC[C@@H]2C[C@H]3CCCC[C@H]3C[C@H]2C1, C16H27NO

45
C16H27NO
C -0.16 3.12 -1.71
C 1.30 -3.11 1.28
H -2.78 3.20 -2.56
H -2.55 1.44 -0.08
H 2.74 -1.59 0.78
O 2.10 -2.17 3.92
H -0.23 3.28 -2.79
C -2.65 3.06 -1.48
C 0.48 -0.21 0.20
H -1.24 -2.53 1.27
C -0.06 1.62 -1.45
N 4.01 -1.56 2.90
C -0.92 -2.38 0.24
C 2.68 -1.86 2.90
H -1.60 -0.39 0.59
C -1.37 3.76 -1.05
H 2.07 -3.87 1.18
H -1.41 4.82 -1.30
H 0.92 -2.82 -0.84
C -2.59 1.57 -1.17
H 1.32 1.77 0.19
H -3.52 3.51 -1.00
H -1.28 3.70 0.04
H 4.49 -1.52 3.78
H 1.19 -0.58 -0.55
C -1.29 -0.59 -1.51
H 0.25 -0.73 2.31
H 0.76 3.61 -1.37
C 0.39 -3.16 0.05
H 4.47 -1.22 2.08
C -1.37 0.91 -1.83
C -0.87 -0.88 -0.07
H 0.71 -3.37 2.16
H -0.36 1.70 0.71
H 0.14 -4.20 -0.13
H 0.72 1.21 -2.10
C 0.36 1.29 -0.01
H -1.50 1.02 -2.91
C 1.05 -0.55 1.58
C 1.99 -1.77 1.56
H 1.62 0.30 1.95
H -2.26 -1.05 -1.71
H -1.69 -2.83 -0.39
H -3.49 1.07 -1.51
H -0.57 -1.06 -2.18

Rotational constants (GHz): 0.840, 0.219, 0.191

### Cc1nnc([N+](=O)[O-])n1C(N)=O, C4H5N5O3

17
C4H5N5O3
C -1.89 1.62 -0.58
O 3.24 -1.10 -0.88
H 0.09 -1.26 2.93
N 0.04 0.01 -0.07
N -0.08 0.91 -2.09
N 0.28 -1.17 1.95
O 1.75 -2.42 -0.01
N 1.04 0.11 -2.06
H -1.67 2.42 0.12
H -2.27 2.03 -1.51
C -0.66 0.87 -0.92
C -0.24 -0.09 1.35
C 1.08 -0.40 -0.87
H 0.69 -1.93 1.43
O -0.89 0.77 1.88
N 2.11 -1.37 -0.54
H -2.63 0.98 -0.12

Rotational constants (GHz): 1.447, 0.919, 0.600

### CN(C)C[C@](O)(C#N)C(N)=O, C6H11N3O2

22
C6H11N3O2
O -2.65 1.86 -0.62
H -0.08 1.32 1.11
H 1.15 -1.15 2.51
N 1.31 1.83 -2.15
C -0.32 -0.76 -0.46
H -1.23 -1.17 -0.02
H 0.42 -2.43 1.52
H 2.25 -0.20 -0.78
N 0.68 -0.53 0.58
C -1.56 1.48 -0.26
H -2.39 0.72 -2.15
C -0.77 0.52 -1.20
C 2.03 -0.80 0.10
O -1.62 0.14 -2.24
N -0.94 1.81 0.88
C 0.40 -1.35 1.75
H 2.16 -1.86 -0.16
C 0.39 1.26 -1.74
H -0.58 -1.10 2.16
H 2.74 -0.54 0.88
H -1.40 2.42 1.52
H 0.02 -1.47 -1.22

Rotational constants (GHz): 1.457, 0.919, 0.763

### NC(=O)c1cc(CCCC2CC2)cc2cnncc12, C15H17N3O

36
C15H17N3O
C -1.11 -0.11 2.17
H -1.12 2.11 -1.67
H 1.13 1.25 -2.10
N -0.63 -0.43 4.89
C 1.65 2.47 2.61
O 1.50 2.98 3.70
H 2.99 2.07 1.09
H -2.16 -0.59 0.34
H -0.02 -1.73 -4.60
C 0.62 1.58 1.99
H 1.54 -1.07 -2.72
H 0.78 1.02 4.73
H 0.02 0.76 -3.36
H 0.89 2.40 0.05
C 0.28 0.61 -2.31
C -0.91 1.06 -1.45
H -1.30 -1.79 -1.79
C -0.06 -3.19 -2.93
C -0.67 0.90 0.02
H 3.50 3.22 2.27
C 0.34 1.68 0.65
C 0.05 0.45 4.18
N 2.75 2.70 1.84
C -1.81 -1.02 3.00
H -2.59 -1.65 2.58
C -0.13 0.67 2.79
N -1.59 -1.18 4.28
H 0.99 -1.00 -1.05
C -0.42 -1.83 -2.42
C -1.38 0.01 0.79
C -0.67 -2.18 -3.86
H -0.66 -4.03 -2.63
C 0.68 -0.85 -2.09
H 0.99 -3.41 -3.05
H -1.68 -2.34 -4.19
H -1.80 0.50 -1.73

Rotational constants (GHz): 0.564, 0.226, 0.178

### O=C(O)[C@H]1C[C@](Cl)(COc2ccccn2)CC[C@H]1O, C13H16ClNO4

35
C13H16ClNO4
H 0.48 4.62 -4.27
H 0.64 1.63 0.80
C -0.00 -0.68 2.17
H -0.20 -3.15 -0.87
C 0.96 -0.49 1.00
C -0.06 3.64 -2.45
C -2.28 -1.39 2.88
C 1.98 1.91 -2.93
C 1.15 1.83 -1.81
C -1.24 -2.46 0.86
H -0.48 0.64 -0.14
H 1.51 -2.53 0.80
H -2.23 -2.73 0.48
O -2.63 -0.23 3.45
H -0.11 0.25 2.73
H -0.88 4.30 -2.22
H -0.74 -1.49 -0.99
H -1.32 -3.68 2.34
H 1.74 -1.58 -0.67
O -2.65 -2.46 3.30
C 1.75 2.92 -3.83
C 1.07 -1.76 0.17
O -0.71 -3.53 1.62
C -0.30 -2.22 -0.31
O 1.40 0.82 -0.94
H 0.43 -1.42 2.84
Cl 2.59 -0.13 1.71
C 0.56 0.73 0.19
C 0.70 3.82 -3.59
H 2.78 1.19 -3.05
H -3.18 -0.46 4.21
C -1.37 -1.18 1.69
N 0.15 2.65 -1.56
H 2.36 3.03 -4.71
H -1.85 -0.41 1.08

Rotational constants (GHz): 0.607, 0.175, 0.163